Proton affinities, calculated (isolated molecules, 298.15 K, ±2 kJ/mol)

**CN(C)C=C(O)Cc1ccncc1**

| ion formed | atom | proton affinity (kJ/mol) |
| --- | --- | --- |
| CN(C)C=C(O)Cc1cc[nH+]cc1 | N | 962 |
| C[NH+](C)C=C(O)Cc1ccncc1 | N | 952 |

**COC(=O)C=C(O)CNC(C)=O**

| ion formed | atom | proton affinity (kJ/mol) |
| --- | --- | --- |
| COC(=[OH+])C=C(O)CNC(C)=O | O | 921 |
| COC(=O)C=C(O)CNC(C)=[OH+] | O | 916 |

**COC(=O)CC(O)=CC1CC1**

| ion formed | atom | proton affinity (kJ/mol) |
| --- | --- | --- |
| COC(=[OH+])CC(O)=CC1CC1 | O | 873 |
| C[OH+]C(=O)CC(O)=CC1CC1 | O | 803 |